Calculated bonds broken and formed (isolated molecules, 298.15 K, bond dissociation enthalpies in kcal/mol, ±0.4 kcal/mol):

CN(CN)N=O + [H][H] -> N + CN(C)N=O; broken N-C in CN(CN)N=O 78.0, H-H in [H][H] 104.1; formed N-H in N 107.2, C-H in CN(C)N=O 89.7; ΔH 182.1 - 196.9 = -14.8 kcal/mol

CN(CP(C)C)N=O + C -> CN=O + CNCP(C)C; broken N-N in CN(CP(C)C)N=O 44.7, C-H in C 104.7; formed N-C in CN=O 39.6, N-H in CNCP(C)C 92.5; ΔH 149.4 - 132.1 = 17.3 kcal/mol